Computed effects of one substituent (isolated molecules, 298.15 K, ±0.02 eV)

Bond dissociation enthalpy:

substituent	molecule	product	bond dissociation enthalpy (eV)
carbamoyl	NC(=O)CNCF	[NH]CC(N)=O + [CH2]F	3.916
carboxy	O=C(O)CNCF	[NH]CC(=O)O + [CH2]F	3.978
H	CNCF	C[NH] + [CH2]F	3.993
aminomethyl	NCCNCF	[NH]CCN + [CH2]F	4.001
cyclopropyl	FCNCC1CC1	[CH2]F + [NH]CC1CC1	4.005
bromo	FCNCBr	[CH2]F + [NH]CBr	4.014
vinyl	C=CCNCF	C=CC[NH] + [CH2]F	4.015
cyano	N#CCNCF	N#CC[NH] + [CH2]F	4.016

Loss of hydrogen bromide:

substituent	molecule	product	reaction enthalpy (eV)
formyl	CC(C)(C)CC(Br)C=O	CC(C)(C)C=CC=O + Br	0.463
2-thienyl	CC(C)(C)CC(Br)c1cccs1	CC(C)(C)C=Cc1cccs1 + Br	0.518
4-cyanophenyl	CC(C)(C)CC(Br)c1ccc(C#N)cc1	CC(C)(C)C=Cc1ccc(C#N)cc1 + Br	0.539
4-chlorophenyl	CC(C)(C)CC(Br)c1ccc(Cl)cc1	CC(C)(C)C=Cc1ccc(Cl)cc1 + Br	0.567
hydroxy	CC(C)(C)CC(O)Br	CC(C)(C)C=CO + Br	0.701
H	CC(C)(C)CCBr	C=CC(C)(C)C + Br	0.717
dimethylamino	CN(C)C(Br)CC(C)(C)C	CN(C)C=CC(C)(C)C + Br	0.833

Proton affinity:

substituent	molecule	product	proton affinity (eV)
bromo	OC(CBr)CC(F)(F)F	[OH2+]C(CBr)CC(F)(F)F	7.988
H	CC(O)CC(F)(F)F	CC([OH2+])CC(F)(F)F	8.040
hydroxy	OCC(O)CC(F)(F)F	OCC([OH2+])CC(F)(F)F	8.252
tert-butyl	CC(C)(C)CC(O)CC(F)(F)F	CC(C)(C)CC([OH2+])CC(F)(F)F	8.337
cyclopropyl	OC(CC1CC1)CC(F)(F)F	[OH2+]C(CC1CC1)CC(F)(F)F	8.366
methylthio	CSCC(O)CC(F)(F)F	CSCC([OH2+])CC(F)(F)F	8.376
methoxy	COCC(O)CC(F)(F)F	COCC([OH2+])CC(F)(F)F	8.389
benzyl	OC(CCc1ccccc1)CC(F)(F)F	[OH2+]C(CCc1ccccc1)CC(F)(F)F	8.483